**Enthalpies of homolysis (calculated, gas phase, 298.15 K, some bonds left out, ±0.5 kcal/mol)**

O=P(O)(O)C1CCCC1CO:

bond,radicals formed,enthalpy of homolysis (kcal/mol)
O-P,O=[P](O)C1CCCC1CO + [OH],123.2
C-P,O=[P](O)O + OCC1[CH]CCC1,93.9
C-C,O=P(O)(O)C1[CH]CCC1 + [CH2]O,87.7
C-O,[CH2]C1CCCC1P(=O)(O)O + [OH],98.9
O-H,[O]P(=O)(O)C1CCCC1CO + [H],117.3
C-H,O=P(O)(O)[C]1CCCC1CO + [H],93.9
C-H,O=P(O)(O)C1[CH]CCC1CO + [H],97.1
C-H,O=P(O)(O)C1C[CH]CC1CO + [H],96.6
C-H,O=P(O)(O)C1CC[CH]C1CO + [H],97.2
C-H,O=P(O)(O)C1CCC[C]1CO + [H],94.3
C-H,O=P(O)(O)C1CCCC1[CH]O + [H],95.5
O-H,[O]CC1CCCC1P(=O)(O)O + [H],108.3

CC(C)c1cccc(OCF)c1:

bond,radicals formed,enthalpy of homolysis (kcal/mol)
C-C,[CH3] + C[CH]c1cccc(OCF)c1,76.5
C-C,C[CH]C + FCOc1c[c]ccc1,101.0
C-O,CC(C)c1c[c]ccc1 + [O]CF,98.5
C-O,CC(C)c1cccc([O])c1 + [CH2]F,73.4
C-F,[CH2]Oc1cccc(C(C)C)c1 + [F],115.5
C-H,[CH2]C(C)c1cccc(OCF)c1 + [H],101.7
C-H,C[C](C)c1cccc(OCF)c1 + [H],86.9
C-H,CC(C)c1[c]ccc(OCF)c1 + [H],113.1
C-H,CC(C)c1c[c]cc(OCF)c1 + [H],112.7
C-H,CC(C)c1cc[c]c(OCF)c1 + [H],113.8
C-H,CC(C)c1cccc(O[CH]F)c1 + [H],100.0
C-H,CC(C)c1[c]c(OCF)ccc1 + [H],112.7

CSC1CCC(NC(C)=O)C1:

bond,radicals formed,enthalpy of homolysis (kcal/mol)
C-S,[CH3] + CC(=O)NC1CCC([S])C1,74.5
C-S,C[S] + CC(=O)NC1C[CH]CC1,71.6
C-N,CSC1C[CH]CC1 + CC([NH])=O,95.3
C-N,CSC1CCC([NH])C1 + C[C]=O,98.2
C-C,CSC1CCC(N[C]=O)C1 + [CH3],88.3
C-H,[CH2]SC1CCC(NC(C)=O)C1 + [H],93.9
C-H,CS[C]1CCC(NC(C)=O)C1 + [H],91.7
C-H,CSC1[CH]CC(NC(C)=O)C1 + [H],96.3
C-H,CSC1C[CH]C(NC(C)=O)C1 + [H],97.6
C-H,CSC1CC[C](NC(C)=O)C1 + [H],94.0
N-H,CSC1CCC([N]C(C)=O)C1 + [H],108.6
C-H,[CH2]C(=O)NC1CCC(SC)C1 + [H],98.3
C-H,CSC1[CH]C(NC(C)=O)CC1 + [H],98.4

CCCC=CC(F)(F)F:

bond,radicals formed,enthalpy of homolysis (kcal/mol)
C-C,[CH3] + [CH2]CC=CC(F)(F)F,90.1
C-C,[CH2]C + [CH2]C=CC(F)(F)F,75.2
C-C,[CH2]CC + [CH]=CC(F)(F)F,103.4
C-C,[CH]=CCCC + F[C](F)F,110.4
C-F,CCCC=C[C](F)F + [F],117.0
C-H,[CH2]CCC=CC(F)(F)F + [H],101.5
C-H,C[CH]CC=CC(F)(F)F + [H],99.1
C-H,CC[CH]C=CC(F)(F)F + [H],85.9
C-H,CCC[C]=CC(F)(F)F + [H],109.2
C-H,CCCC=[C]C(F)(F)F + [H],113.7

CCc1ccccc1C(=O)N(CNc1cccc(C#N)c1)C(O)Cl:

bond,radicals formed,enthalpy of homolysis (kcal/mol)
C-C,[CH3] + [CH2]c1ccccc1C(=O)N(CNc1cccc(C#N)c1)C(O)Cl,79.1
C-C,[CH2]C + N#Cc1cccc(NCN(C(=O)c2[c]cccc2)C(O)Cl)c1,104.4
C-C,CCc1[c]cccc1 + N#Cc1cccc(NCN([C]=O)C(O)Cl)c1,101.1
C-N,CCc1ccccc1[C]=O + N#Cc1cccc(NC[N]C(O)Cl)c1,92.2
C-N,CCc1ccccc1C(=O)[N]C(O)Cl + [CH2]Nc1cccc(C#N)c1,87.1
C-N,[CH2]N(C(=O)c1ccccc1CC)C(O)Cl + N#Cc1cccc([NH])c1,72.9
C-N,CCc1ccccc1C(=O)N(C[NH])C(O)Cl + N#Cc1c[c]ccc1,102.3
C-C,CCc1ccccc1C(=O)N(CNc1c[c]ccc1)C(O)Cl + [C]#N,133.9
C-N,CCc1ccccc1C(=O)[N]CNc1cccc(C#N)c1 + O[CH]Cl,92.1
C-O,CCc1ccccc1C(=O)N([CH]Cl)CNc1cccc(C#N)c1 + [OH],93.9
C-Cl,CCc1ccccc1C(=O)N([CH]O)CNc1cccc(C#N)c1 + [Cl],79.3
C-H,[CH2]Cc1ccccc1C(=O)N(CNc1cccc(C#N)c1)C(O)Cl + [H],102.3
C-H,C[CH]c1ccccc1C(=O)N(CNc1cccc(C#N)c1)C(O)Cl + [H],87.6
C-H,CCc1[c]cccc1C(=O)N(CNc1cccc(C#N)c1)C(O)Cl + [H],113.1
C-H,CCc1c[c]ccc1C(=O)N(CNc1cccc(C#N)c1)C(O)Cl + [H],113.0
C-H,CCc1cc[c]cc1C(=O)N(CNc1cccc(C#N)c1)C(O)Cl + [H],113.4
C-H,CCc1ccc[c]c1C(=O)N(CNc1cccc(C#N)c1)C(O)Cl + [H],112.8
C-H,CCc1ccccc1C(=O)N([CH]Nc1cccc(C#N)c1)C(O)Cl + [H],91.7
N-H,CCc1ccccc1C(=O)N(C[N]c1cccc(C#N)c1)C(O)Cl + [H],91.1
C-H,CCc1ccccc1C(=O)N(CNc1[c]ccc(C#N)c1)C(O)Cl + [H],112.5
C-H,CCc1ccccc1C(=O)N(CNc1c[c]cc(C#N)c1)C(O)Cl + [H],113.4
C-H,CCc1ccccc1C(=O)N(CNc1cc[c]c(C#N)c1)C(O)Cl + [H],115.6
C-H,CCc1ccccc1C(=O)N(CNc1[c]c(C#N)ccc1)C(O)Cl + [H],115.4
C-H,CCc1ccccc1C(=O)N(CNc1cccc(C#N)c1)[C](O)Cl + [H],93.7
O-H,CCc1ccccc1C(=O)N(CNc1cccc(C#N)c1)C([O])Cl + [H],107.0

CCc1ncc(S)cn1:

bond,radicals formed,enthalpy of homolysis (kcal/mol)
C-C,[CH3] + [CH2]c1ncc(S)cn1,79.2
C-C,[CH2]C + Sc1cn[c]nc1,102.2
C-S,CCc1nc[c]cn1 + [SH],88.4
C-H,[CH2]Cc1ncc(S)cn1 + [H],102.3
C-H,C[CH]c1ncc(S)cn1 + [H],87.4
C-H,CCc1n[c]c(S)cn1 + [H],105.8
S-H,CCc1ncc([S])cn1 + [H],80.0

NC(Br)CCc1ccc(C(F)(F)F)cc1:

bond,radicals formed,enthalpy of homolysis (kcal/mol)
C-N,[NH2] + FC(F)(F)c1ccc(CC[CH]Br)cc1,90.9
C-Br,N[CH]CCc1ccc(C(F)(F)F)cc1 + [Br],69.6
C-C,N[CH]Br + [CH2]Cc1ccc(C(F)(F)F)cc1,90.2
C-C,[CH2]CC(N)Br + FC(F)(F)c1cc[c]cc1,104.3
C-C,NC(Br)CCc1cc[c]cc1 + F[C](F)F,111.0
C-F,NC(Br)CCc1ccc([C](F)F)cc1 + [F],119.6
N-H,[NH]C(Br)CCc1ccc(C(F)(F)F)cc1 + [H],103.8
C-H,N[C](Br)CCc1ccc(C(F)(F)F)cc1 + [H],96.3
C-H,NC(Br)C[CH]c1ccc(C(F)(F)F)cc1 + [H],89.2
C-H,NC(Br)CCc1[c]cc(C(F)(F)F)cc1 + [H],113.0
C-H,NC(Br)CCc1c[c]c(C(F)(F)F)cc1 + [H],114.0

COP(=O)(OC)OCO:

bond,radicals formed,enthalpy of homolysis (kcal/mol)
C-O,[CH3] + COP([O])(=O)OCO,93.5
O-P,C[O] + CO[P](=O)OCO,113.7
O-P,CO[P](=O)OC + [O]CO,113.7
C-O,COP([O])(=O)OC + [CH2]O,97.3
C-O,[CH2]OP(=O)(OC)OC + [OH],103.1
C-H,[CH2]OP(=O)(OC)OCO + [H],100.5
C-H,COP(=O)(OC)O[CH]O + [H],97.2
O-H,COP(=O)(OC)OC[O] + [H],107.8